**Computed interaction energies of O/C=C(/O)CO and hydrogen cyanide, C#N, H···N (gas phase, molecules kept rigid in the shapes that they have in contact, zero with the same shapes far apart, ±0.4 kJ/mol)**

distance (Å)  interaction energy (kJ/mol)
1.71          -13
1.91          -26
2.11          -29
2.31          -27
2.51          -24
2.81          -19
3.11          -14
3.61          -9
4.11          -6
5.11          -3
6.11          -1
8.11          -1